Computed electron affinities of radicals (isolated molecules, 298.15 K, ±1.9 kJ/mol)

| radical | anion | electron affinity (kJ/mol) |
| --- | --- | --- |
| [O]CC1CCOCC1 | [O-]CC1CCOCC1 | 193 |